Computed enthalpies of homolysis of OCc1cncc(O)c1 (isolated molecules, 298.15 K, ±0.02 eV)

| bond | radicals formed | enthalpy of homolysis (eV) |
| --- | --- | --- |
| C-O | [OH] + [CH2]c1cncc(O)c1 | 3.521 |
| C-C | [CH2]O + Oc1c[c]cnc1 | 4.300 |
| C-O | OCc1c[c]cnc1 + [OH] | 4.813 |
| O-H | [O]Cc1cncc(O)c1 + [H] | 4.567 |
| C-H | O[CH]c1cncc(O)c1 + [H] | 3.587 |
| C-H | OCc1[c]ncc(O)c1 + [H] | 4.681 |
| C-H | OCc1cn[c]c(O)c1 + [H] | 4.628 |
| O-H | [O]c1cncc(CO)c1 + [H] | 3.832 |
| C-H | OCc1[c]c(O)cnc1 + [H] | 4.919 |